# Enthalpies of homolysis of ClCC1C=CCC=C1 (computed, gas phase, 298.15 K, machine-learned potential, ±0.5 kcal/mol)

bond: radicals formed | enthalpy of homolysis (kcal/mol)
C-C: [CH2]Cl + [CH]1C=CCC=C1 | 64.1
C-H: ClC[C]1C=CCC=C1 + hydrogen atom ([H]) | 74.5
C-H: ClCC1C=C[CH]C=C1 + hydrogen atom ([H]) | 76.0
C-Cl: chlorine atom ([Cl]) + [CH2]C1C=CCC=C1 | 85.8
C-H: Cl[CH]C1C=CCC=C1 + hydrogen atom ([H]) | 98.0
C-H: ClCC1C=[C]CC=C1 + hydrogen atom ([H]) | 109.8
C-H: ClCC1[C]=CCC=C1 + hydrogen atom ([H]) | 110.1